Computed bond lengths and angles of O=C(NC1C[C@H]2CCCC[C@@H]2C1)c1cccc2ccccc12 (isolated molecules, atoms numbered as in the SMILES, hydrogens last)

bond: length (Å)
O1=C2: 1.222
C2-N3: 1.356
N3-C4: 1.453
C4-C5: 1.547
C5-C6: 1.522
C6-C7: 1.516
C7-C8: 1.530
C8-C9: 1.529
C9-C10: 1.530
C10-C11: 1.517
C11-C12: 1.526
C2-C13: 1.499
C13:C14: 1.376
C14:C15: 1.410
C15:C16: 1.368
C16:C17: 1.417
C17:C18: 1.417
C18:C19: 1.369
C19:C20: 1.411
C20:C21: 1.371
C21:C22: 1.419
C12-C4: 1.548
C22:C13: 1.428
C11-C6: 1.526
C22:C17: 1.421

angle: value (degrees)
O1-C2-N3: 122.1
O1-C2-C13: 123.2
N3-C2-C13: 114.7
C2-N3-C4: 121.3
N3-C4-C5: 112.0
N3-C4-C12: 110.2
C5-C4-C12: 105.6
C4-C5-C6: 103.9
C5-C6-C7: 118.8
C5-C6-C11: 101.9
C7-C6-C11: 111.5
C6-C7-C8: 109.5
C7-C8-C9: 112.1
C8-C9-C10: 112.1